## Heats of reaction, calculated (isolated molecules, 298.15 K, ±1.8 to 4 kJ/mol)

| reaction | type | heat of reaction (kJ/mol) |
| --- | --- | --- |
| COC1CCCC(N)C1 + ClCl ⇌ COC1CCCC(N)C1Cl + Cl | chlorination of a saturated carbon | -131 |
| COC1CCCC(N)C1 + ClCl ⇌ COC1CCC(Cl)C(N)C1 + Cl | chlorination of a saturated carbon | -138 |
| NCNC(=O)NC[N+](=O)[O-] + O ⇌ NCNC(=O)O + NC[N+](=O)[O-] | hydrolysis of the C(=O)-N bond | 11 |
| NCNC(=O)NC[N+](=O)[O-] + ClCl ⇌ NCNC(=O)NC(Cl)[N+](=O)[O-] + Cl | chlorination of a saturated carbon | -102 |
| C=COOC + BrBr ⇌ COOC(Br)CBr | addition of bromine to the C=C bond | -116 |
| C=COOC + Cl ⇌ COOCCCl | addition of hydrogen chloride to the C=C bond | -51 |
| O=C(O)c1ccc(S)o1 ⇌ Sc1ccco1 + O=C=O | loss of carbon dioxide | -23 |
| NCc1cc(C(F)(F)F)[nH]n1 + C ⇌ Cc1cc(CN)n[nH]1 + FC(F)F | exchange of groups with methane | 8 |
| CCC(F)(F)c1csc(N(C)COCC(=O)OC)n1 + C ⇌ CCC(F)(F)c1csc(N(C)COC)n1 + COC(C)=O | exchange of groups with methane | 9 |
| CCC(F)(F)c1csc(N(C)COCC(=O)OC)n1 + ClCl ⇌ CCC(F)(F)c1nc(N(C)COCC(=O)OC)sc1Cl + Cl | chlorination of the aromatic ring | -98 |
| C=CCSC=CCN + Br ⇌ NCC=CSCCCBr | addition of hydrogen bromide to the C=C bond | -72 |
| C=CCSC=CCN + C ⇌ C=CCSC=CC + CN | exchange of groups with methane | 16 |
| CC(=O)NCSSCC(=O)O + C ⇌ CCSSCNC(C)=O + O=CO | exchange of groups with methane | 40 |
| CC(=O)NCSSCC(=O)O + CO ⇌ COC(=O)CSSCNC(C)=O + O | esterification with methanol | -25 |
| CN=Cc1ccc(C(F)(F)F)cc1 + ClCl ⇌ CN=Cc1ccc(C(F)(F)F)c(Cl)c1 + Cl | chlorination of the aromatic ring | -108 |
| CN=Cc1ccc(C(F)(F)F)cc1 + C ⇌ C=NC + Cc1ccc(C(F)(F)F)cc1 | exchange of groups with methane | 41 |
| O=C(NCF)OCCc1ccccc1 + C ⇌ CCOC(=O)NCF + Cc1ccccc1 | exchange of groups with methane | 11 |
| O=C(NCF)OCCc1ccccc1 + ClCl ⇌ O=C(NCF)OCCc1cccc(Cl)c1 + Cl | chlorination of the aromatic ring | -121 |
| CC(C)(C)CS(=O)(=O)NCCc1ccccc1 + C ⇌ CC(C)(C)C + CS(=O)(=O)NCCc1ccccc1 | exchange of groups with methane | 8 |
| CC(C)(C)CS(=O)(=O)NCCc1ccccc1 + C ⇌ CCNS(=O)(=O)CC(C)(C)C + Cc1ccccc1 | exchange of groups with methane | 21 |
| CC(=O)OC1CC(C(C)(C)C)CO1 + C ⇌ CC(=O)OC1CC(C)CO1 + CC(C)C | exchange of groups with methane | 15 |
| CC(=O)OC1CC(C(C)(C)C)CO1 + ClCl ⇌ CC(=O)OC1CC(C(C)(C)C)C(Cl)O1 + Cl | chlorination of a saturated carbon | -133 |